# Tautomers (computed, isolated molecules, 298.15 K, machine-learned potential, ±0.5 kcal/mol)

{"tautomer_a": "N#CC(C=O)C=CC1CC1", "tautomer_b": "N#CC(C=CC1CC1)=CO", "delta_h_a_to_b_kcal_per_mol": -3.2, "delta_g_a_to_b_kcal_per_mol": -2.6, "b_at_equilibrium": 99}
{"tautomer_a": "NCc1cc(O)ccn1", "tautomer_b": "NCC1=NC=CC(=O)C1", "delta_h_a_to_b_kcal_per_mol": 17.3, "delta_g_a_to_b_kcal_per_mol": 16.2, "b_at_equilibrium": "<1"}
{"tautomer_a": "NCc1cc(O)ccn1", "tautomer_b": "NCc1cc(=O)cc[nH]1", "delta_h_a_to_b_kcal_per_mol": 0.9, "delta_g_a_to_b_kcal_per_mol": 1.1, "b_at_equilibrium": 13}
{"tautomer_a": "CC(=O)C1CCC(C#N)C1", "tautomer_b": "C=C(O)C1CCC(C#N)C1", "delta_h_a_to_b_kcal_per_mol": 11.5, "delta_g_a_to_b_kcal_per_mol": 12.0, "b_at_equilibrium": "<1"}
{"tautomer_a": "CC(=O)C1CCC(C#N)C1", "tautomer_b": "CC(O)=C1CCC(C#N)C1", "delta_h_a_to_b_kcal_per_mol": 9.2, "delta_g_a_to_b_kcal_per_mol": 9.1, "b_at_equilibrium": "<1"}
{"tautomer_a": "CCC(O)C(=O)OCC=O", "tautomer_b": "CCC(=O)C(O)OCC=O", "delta_h_a_to_b_kcal_per_mol": 13.7, "delta_g_a_to_b_kcal_per_mol": 13.2, "b_at_equilibrium": "<1"}
{"tautomer_a": "CCC(O)C(=O)OCC=O", "tautomer_b": "CCC(O)=C(O)OC=CO", "delta_h_a_to_b_kcal_per_mol": 33.3, "delta_g_a_to_b_kcal_per_mol": 32.4, "b_at_equilibrium": "<1"}
{"tautomer_a": "CCC(O)C(=O)OCC=O", "tautomer_b": "CCC(O)=C(O)OCC=O", "delta_h_a_to_b_kcal_per_mol": 25.2, "delta_g_a_to_b_kcal_per_mol": 25.1, "b_at_equilibrium": "<1"}
{"tautomer_a": "CCC(O)C(=O)OCC=O", "tautomer_b": "CC=C(O)C(O)OCC=O", "delta_h_a_to_b_kcal_per_mol": 24.1, "delta_g_a_to_b_kcal_per_mol": 24.4, "b_at_equilibrium": "<1"}
{"tautomer_a": "O=C(Cc1ccccc1)Nc1cccc(O)c1", "tautomer_b": "O=C1C=CCC(=NC(O)=Cc2ccccc2)C1", "delta_h_a_to_b_kcal_per_mol": 38.6, "delta_g_a_to_b_kcal_per_mol": 38.4, "b_at_equilibrium": "<1"}
{"tautomer_a": "O=C(Cc1ccccc1)Nc1cccc(O)c1", "tautomer_b": "O=C(Cc1ccccc1)N=C1C=C(O)C=CC1", "delta_h_a_to_b_kcal_per_mol": 28.4, "delta_g_a_to_b_kcal_per_mol": 28.1, "b_at_equilibrium": "<1"}
{"tautomer_a": "O=C(Cc1ccccc1)Nc1cccc(O)c1", "tautomer_b": "OC(Cc1ccccc1)=Nc1cccc(O)c1", "delta_h_a_to_b_kcal_per_mol": 12.7, "delta_g_a_to_b_kcal_per_mol": 13.0, "b_at_equilibrium": "<1"}
{"tautomer_a": "O=C(Cc1ccccc1)Nc1cccc(O)c1", "tautomer_b": "O=C1C=CCC(N=C(O)Cc2ccccc2)=C1", "delta_h_a_to_b_kcal_per_mol": 24.9, "delta_g_a_to_b_kcal_per_mol": 25.1, "b_at_equilibrium": "<1"}
{"tautomer_a": "CCN1CCC(C(=O)O)CC1", "tautomer_b": "CCN1CCC(=C(O)O)CC1", "delta_h_a_to_b_kcal_per_mol": 25.9, "delta_g_a_to_b_kcal_per_mol": 25.2, "b_at_equilibrium": "<1"}
{"tautomer_a": "COCC(O)C(=O)CB(O)O", "tautomer_b": "COCC(O)C(O)=CB(O)O", "delta_h_a_to_b_kcal_per_mol": 8.2, "delta_g_a_to_b_kcal_per_mol": 7.9, "b_at_equilibrium": "<1"}
{"tautomer_a": "COCC(O)C(=O)CB(O)O", "tautomer_b": "COC=C(O)C(O)CB(O)O", "delta_h_a_to_b_kcal_per_mol": 12.0, "delta_g_a_to_b_kcal_per_mol": 11.2, "b_at_equilibrium": "<1"}
{"tautomer_a": "COCC(O)C(=O)CB(O)O", "tautomer_b": "COCC(O)=C(O)CB(O)O", "delta_h_a_to_b_kcal_per_mol": 8.5, "delta_g_a_to_b_kcal_per_mol": 8.2, "b_at_equilibrium": "<1"}
{"tautomer_a": "COCC(O)C(=O)CB(O)O", "tautomer_b": "COCC(=O)C(O)CB(O)O", "delta_h_a_to_b_kcal_per_mol": 5.3, "delta_g_a_to_b_kcal_per_mol": 5.0, "b_at_equilibrium": "<1"}
{"tautomer_a": "CC(=O)NCC(O)CC(C)(C)C", "tautomer_b": "C=C(O)NCC(O)CC(C)(C)C", "delta_h_a_to_b_kcal_per_mol": 27.3, "delta_g_a_to_b_kcal_per_mol": 27.5, "b_at_equilibrium": "<1"}
{"tautomer_a": "CC(=O)c1cc(C(C)(C)C)[nH]n1", "tautomer_b": "C=C(O)c1cc(C(C)(C)C)[nH]n1", "delta_h_a_to_b_kcal_per_mol": 10.4, "delta_g_a_to_b_kcal_per_mol": 11.2, "b_at_equilibrium": "<1"}
{"tautomer_a": "CC(=O)c1cc(C(C)(C)C)[nH]n1", "tautomer_b": "CC(=O)c1cc(C(C)(C)C)n[nH]1", "delta_h_a_to_b_kcal_per_mol": -0.9, "delta_g_a_to_b_kcal_per_mol": -0.7, "b_at_equilibrium": 77}
{"tautomer_a": "CC(=O)c1cc(C(C)(C)C)[nH]n1", "tautomer_b": "C=C(O)C1C=C(C(C)(C)C)N=N1", "delta_h_a_to_b_kcal_per_mol": 41.1, "delta_g_a_to_b_kcal_per_mol": 41.6, "b_at_equilibrium": "<1"}
{"tautomer_a": "CC(=O)c1cc(C(C)(C)C)[nH]n1", "tautomer_b": "C=C(O)c1cc(C(C)(C)C)n[nH]1", "delta_h_a_to_b_kcal_per_mol": 12.3, "delta_g_a_to_b_kcal_per_mol": 13.0, "b_at_equilibrium": "<1"}
{"tautomer_a": "CSC(NC(C)=O)NC(=O)c1ccccc1", "tautomer_b": "CSC(N=C(O)c1ccccc1)NC(C)=O", "delta_h_a_to_b_kcal_per_mol": 7.6, "delta_g_a_to_b_kcal_per_mol": 8.4, "b_at_equilibrium": "<1"}
{"tautomer_a": "CSC(NC(C)=O)NC(=O)c1ccccc1", "tautomer_b": "CSC(N=C(C)O)NC(=O)c1ccccc1", "delta_h_a_to_b_kcal_per_mol": 9.2, "delta_g_a_to_b_kcal_per_mol": 10.4, "b_at_equilibrium": "<1"}
{"tautomer_a": "CSC(NC(C)=O)NC(=O)c1ccccc1", "tautomer_b": "C=C(O)NC(NC(=O)c1ccccc1)SC", "delta_h_a_to_b_kcal_per_mol": 22.9, "delta_g_a_to_b_kcal_per_mol": 24.2, "b_at_equilibrium": "<1"}
{"tautomer_a": "CSC(NC(C)=O)NC(=O)c1ccccc1", "tautomer_b": "CSC(N=C(C)O)N=C(O)c1ccccc1", "delta_h_a_to_b_kcal_per_mol": 19.4, "delta_g_a_to_b_kcal_per_mol": 20.8, "b_at_equilibrium": "<1"}
{"tautomer_a": "C=CC(SC=CCO)C(N)=O", "tautomer_b": "C=CC(SC=CCO)=C(N)O", "delta_h_a_to_b_kcal_per_mol": 12.6, "delta_g_a_to_b_kcal_per_mol": 11.6, "b_at_equilibrium": "<1"}
{"tautomer_a": "C=CC(SC=CCO)C(N)=O", "tautomer_b": "C=CC(SC=CCO)C(=N)O", "delta_h_a_to_b_kcal_per_mol": 14.5, "delta_g_a_to_b_kcal_per_mol": 13.5, "b_at_equilibrium": "<1"}
{"tautomer_a": "O=C(O)CNC(C(=O)O)c1ccc(Cl)cc1", "tautomer_b": "OC(O)=CNC(=C(O)O)c1ccc(Cl)cc1", "delta_h_a_to_b_kcal_per_mol": 43.2, "delta_g_a_to_b_kcal_per_mol": 43.0, "b_at_equilibrium": "<1"}
{"tautomer_a": "O=C(O)CNC(C(=O)O)c1ccc(Cl)cc1", "tautomer_b": "O=C(O)CNC(=C(O)O)c1ccc(Cl)cc1", "delta_h_a_to_b_kcal_per_mol": 17.6, "delta_g_a_to_b_kcal_per_mol": 18.0, "b_at_equilibrium": "<1"}
{"tautomer_a": "O=C(O)CNC(C(=O)O)c1ccc(Cl)cc1", "tautomer_b": "O=C(O)C(NC=C(O)O)c1ccc(Cl)cc1", "delta_h_a_to_b_kcal_per_mol": 22.0, "delta_g_a_to_b_kcal_per_mol": 21.9, "b_at_equilibrium": "<1"}